# Electron affinities of radicals (calculated, isolated molecules, 298.15 K, from a machine-learned potential, ±0.02 eV)

radical: anion, electron affinity (eV)
CS(=O)(=O)C1CCCC(C[NH])O1: CS(=O)(=O)C1CCCC(C[NH-])O1, 1.294
CS(=O)(=O)[C]1CCCC(CN)O1: CS(=O)(=O)[C-]1CCCC(CN)O1, 1.713
[CH2]S(=O)(=O)C1CCCC(CN)O1: [CH2-]S(=O)(=O)C1CCCC(CN)O1, 2.357